**Calculated conformers (gas phase, atoms numbered as in the SMILES, hydrogens last, machine-learned potential, ±0.004 eV)**

**CCN([C@@]1(OC)N[C@@](S)(C#N)[C@]1(F)OCF)[Si](C)(C)C**

conformer: shape | energy above the lowest (eV)
- 1: C1-C2-N3-C4 86°; C2-N3-C4-O5 50°; N3-C4-O5-C6 57°; N7-C8-S9-H30 -62°; C8-C12-O14-C15 87° | 0.000
- 2: C1-C2-N3-C4 -83°; C2-N3-C4-O5 -130°; N3-C4-O5-C6 68°; N7-C8-S9-H30 -62°; C8-C12-O14-C15 76° | 0.077
- 3: C1-C2-N3-C4 -79°; C2-N3-C4-O5 -133°; N3-C4-O5-C6 58°; N7-C8-S9-H30 -60°; C8-C12-O14-C15 75° | 0.112
- 4: C1-C2-N3-C4 -84°; C2-N3-C4-O5 -130°; N3-C4-O5-C6 68°; N7-C8-S9-H30 -66°; C8-C12-O14-C15 70° | 0.144
- 5: C1-C2-N3-C4 134°; C2-N3-C4-O5 63°; N3-C4-O5-C6 150°; N7-C8-S9-H30 -58°; C8-C12-O14-C15 -171° | 0.269

**CCN([C@@]1(OC)N[C@](S)(C#N)[C@@]1(F)OCF)[Si](C)(C)C**

- 1: C1-C2-N3-C4 98°; C2-N3-C4-O5 -157°; N3-C4-O5-C6 79°; N7-C8-S9-H30 -155°; C8-C12-O14-C15 -88° | 0.000
- 2: C1-C2-N3-C4 -81°; C2-N3-C4-O5 -135°; N3-C4-O5-C6 72°; N7-C8-S9-H30 -174°; C8-C12-O14-C15 -102° | 0.102
- 3: C1-C2-N3-C4 89°; C2-N3-C4-O5 -150°; N3-C4-O5-C6 66°; N7-C8-S9-H30 58°; C8-C12-O14-C15 -110° | 0.111
- 4: C1-C2-N3-C4 -104°; C2-N3-C4-O5 -70°; N3-C4-O5-C6 -49°; N7-C8-S9-H30 50°; C8-C12-O14-C15 -81° | 0.116
- 5: C1-C2-N3-C4 -99°; C2-N3-C4-O5 70°; N3-C4-O5-C6 -83°; N7-C8-S9-H30 48°; C8-C12-O14-C15 -90° | 0.202